# Geometry, computed (gas phase, Å, at the energy minimum)

17
C4H9NO2S
H 1.575 0.771 -0.175
H -0.667 -1.066 -1.866
N -1.467 0.877 -2.131
H -0.923 -1.501 1.597
S 1.185 -0.535 1.779
C -0.986 -0.175 -1.347
H 0.095 -1.998 0.223
H 2.468 -0.783 -0.207
H 3.037 0.547 0.837
O 0.663 0.677 2.488
H -2.064 0.583 -2.886
H -0.764 1.158 1.425
H -1.911 1.591 -1.574
C -0.855 -0.089 -0.017
O -1.310 1.032 0.628
C 2.164 0.064 0.406
C -0.241 -1.151 0.820
SMILES: C[S@@](=O)C/C(O)=C/N

17
C4H9NO2S
H -2.739 -1.279 0.527
H 2.828 -1.532 0.522
C -1.733 -1.076 0.167
C 0.674 0.864 0.168
H 0.008 1.505 -1.761
C 1.549 0.013 0.714
O 0.404 2.057 0.793
H 1.980 0.271 1.671
S -1.843 0.415 -0.817
N 1.927 -1.237 0.183
H 0.281 -0.248 -1.659
H -1.049 -0.904 0.996
H -0.562 2.167 0.771
O -2.223 1.513 0.122
H -1.384 -1.893 -0.461
H 1.935 -1.267 -0.825
C -0.054 0.632 -1.111
SMILES: C[S@@](=O)C/C(O)=C\N

26
C10H12O3S
C 0.628 1.029 -1.289
C 0.757 1.496 -3.636
H 0.720 -0.219 -4.931
H -2.042 -0.940 1.424
C 0.011 0.605 2.038
C 0.177 -0.352 3.153
S -0.364 -2.048 2.701
C -2.052 -1.652 2.246
H 0.787 3.004 -2.091
C 0.589 -0.773 -2.862
H 0.837 2.209 -4.445
H 0.534 -1.833 -3.064
H 1.224 -0.486 3.418
H 1.741 0.060 0.927
H -0.383 -0.046 4.036
O 0.583 1.554 -0.012
H -1.156 1.893 1.300
H -2.575 -1.242 3.108
C 0.853 0.668 1.006
C 0.691 0.132 -3.910
C 0.729 1.951 -2.326
H -2.510 -2.587 1.935
O 0.341 -2.389 1.441
C 0.552 -0.336 -1.539
O -1.135 1.347 2.096
H 0.459 -1.043 -0.725
SMILES: C[S@@](=O)C/C(O)=C/Oc1ccccc1

26
C10H12O3S
S -0.561 -2.115 3.210
C -0.234 1.703 -3.975
C -0.455 2.424 -2.810
H 0.330 -0.203 -4.793
C 0.110 0.499 -1.496
O -0.135 -1.353 4.425
C -0.197 0.283 1.945
C -1.158 -0.851 2.047
O 0.011 1.017 3.073
C -0.290 1.828 -1.561
H -0.366 2.172 -4.939
H 0.006 0.391 3.821
H 1.149 1.418 0.763
O 0.288 -0.174 -0.311
H 0.668 -3.031 1.393
H -2.104 -0.518 2.477
H -0.763 3.458 -2.863
H 0.642 -1.268 -2.572
H -1.331 -1.326 1.084
H -0.483 2.386 -0.657
C 0.331 -0.237 -2.657
H 1.472 -3.252 2.974
C 0.155 0.368 -3.892
C 0.451 0.594 0.820
C 0.937 -2.555 2.335
H 1.529 -1.658 2.161
SMILES: C[S@@](=O)C/C(O)=C\Oc1ccccc1

25
C10H12O2S
H -1.462 2.616 0.389
C -0.392 2.509 0.522
C 2.339 2.244 0.869
S -1.236 -3.459 -0.983
C 1.548 1.107 0.757
C -0.749 0.086 0.457
H -2.527 -1.800 0.167
H -0.053 4.623 0.587
H -0.747 -2.887 -3.203
C -1.002 -2.297 -2.327
H -1.603 -2.884 1.234
C 1.775 3.514 0.809
O 0.786 -1.719 0.587
H 2.398 4.393 0.900
C -0.471 -1.230 0.460
H 3.405 2.135 1.008
H -0.197 -1.610 -2.076
H -1.798 0.338 0.367
H 1.999 0.130 0.810
H 0.795 -2.644 0.266
C -1.554 -2.254 0.343
O 0.117 -4.017 -0.663
H -1.934 -1.759 -2.494
C 0.401 3.642 0.634
C 0.161 1.223 0.580
SMILES: C[S@@](=O)C/C(O)=C/c1ccccc1